A distorted molecule, calculated positions (Å) and forces (eV/Å, ±0.009). Atoms in the order of the SMILES, hydrogens last

**CN1C=CCC1**

Energy above the relaxed shape: 1.441 eV

{"atoms": ["C", "N", "C", "C", "C", "C", "H", "H", "H", "H", "H", "H", "H", "H", "H"],
 "positions": [[1.083, 0.505, 1.578], [0.759, 0.137, 0.236], [0.141, 1.117, -0.598], [-0.679, 0.689, -1.403], [-0.875, -0.886, -1.139], [-0.271, -0.946, 0.167], [0.172, 0.85, 2.171], [1.728, 1.437, 1.527], [1.473, -0.231, 2.173], [0.577, 1.985, -0.539], [-1.165, 1.07, -2.298], [-1.9, -1.28, -1.265], [-0.345, -1.462, -1.979], [0.128, -1.957, 0.407], [-0.995, -0.845, 0.987]],
 "forces": [[-1.68, 4.39, -0.278], [-1.573, -1.646, -0.449], [4.24, -1.286, 4.731], [-6.456, -5.139, -5.664], [-0.386, 1.182, -3.8], [1.564, -2.121, 2.846], [0.547, -0.273, -0.662], [-0.352, -1.303, 0.285], [1.488, -2.001, 0.865], [1.977, 4.86, 0.162], [0.328, 0.563, 0.559], [0.241, 0.597, 0.598], [-0.099, 0.827, 1.296], [0.402, 0.668, -0.309], [-0.244, 0.683, -0.18]]}

Bond to hydrogen, length, relaxed length, force on H away from its neighbour:
C1–H7 1.140 1.098 -0.864
C1–H8 1.135 1.087 -1.283
C1–H9 1.024 1.089 2.508
C3–H10 0.973 1.080 5.231
C4–H11 1.087 1.077 -0.409
C5–H12 1.105 1.087 -0.504
C5–H13 1.148 1.094 -1.409
C6–H14 1.113 1.088 -0.529
C6–H15 1.099 1.101 0.089